# Bond strengths (calculated, isolated molecules, 298.15 K, machine-learned potential, ±2 kJ/mol)

## FC(F)C1CCC1

bond: radicals formed, bond dissociation enthalpy (kJ/mol)
C-F: [F] + F[CH]C1CCC1, 502.4
C-H: FC(F)[C]1CCC1 + [H], 421.0
C-H: F[C](F)C1CCC1 + [H], 420.2
C-H: FC(F)C1[CH]CC1 + [H], 419.9
C-H: FC(F)C1C[CH]C1 + [H], 417.8
C-C: F[CH]F + [CH]1CCC1, 404.2

## FC(F)C1CCC1Oc1ccccc1

C-F: [F] + F[CH]C1CCC1Oc1ccccc1, 501.6
C-H: FC(F)C1CCC1Oc1cc[c]cc1 + [H], 475.9
C-H: FC(F)C1CCC1Oc1c[c]ccc1 + [H], 471.7
C-H: FC(F)C1CCC1Oc1[c]cccc1 + [H], 470.4
C-H: FC(F)[C]1CCC1Oc1ccccc1 + [H], 428.6
C-H: FC(F)C1[CH]CC1Oc1ccccc1 + [H], 425.6
C-H: FC(F)C1C[CH]C1Oc1ccccc1 + [H], 425.6
C-H: F[C](F)C1CCC1Oc1ccccc1 + [H], 423.1
C-O: [O]C1CCC1C(F)F + [c]1ccccc1, 422.3
C-C: F[CH]F + [CH]1CCC1Oc1ccccc1, 408.5
C-H: FC(F)C1CC[C]1Oc1ccccc1 + [H], 407.3
C-O: FC(F)C1[CH]CC1 + [O]c1ccccc1, 296.3